Isomers, calculated (isolated molecules, 298.15 K)

C4H6BNO3 (±0.4 kcal/mol):

isomer,enthalpy above the lowest of these (kcal/mol)
OB(O)c1ccc(O)[nH]1,0.0
Nc1ccc(B(O)O)o1,6.8
N#C[C@H](C=O)CB(O)O,12.1
Cc1cc(B(O)O)no1,24.1
N#C[C@H](O)/C=C/B(O)O,24.3
O=C/N=C/C=C/B(O)O,24.4
Cc1cc(B(O)O)on1,25.0
N#C/C=C/OCB(O)O,26.1
Cc1nocc1B(O)O,27.3

C4H5N3O (±0.18 kcal/mol):

isomer,enthalpy above the lowest of these (kcal/mol)
O/N=C/n1ccnc1,0.0
O/N=C\n1ccnc1,0.4

C18H28F2N2O2 (±1 kcal/mol):

isomer,enthalpy above the lowest of these (kcal/mol)
N[C@H](CO)[C@H]1CC[C@@](CCO)(C(F)F)[C@@H]1CCCc1cccnc1,0.0
CCO[C@H]1C[C@H](Oc2ccncc2)[C@]([C@H](N)C(F)F)(C(C)(C)C)C1,13.0

C8H15NOS (±0.2 kcal/mol):

isomer,enthalpy above the lowest of these (kcal/mol)
C[S@](=O)C[C@H](C#N)C(C)(C)C,0.0
C[S@](=O)C[C@@H](C#N)C(C)(C)C,0.4